# Geometry, calculated (isolated molecules, Å, at the energy minimum)

26
C11H11NO3
C -1.8952 0.6256 1.9273
C 1.4023 -2.2186 -0.7007
H 1.1596 -1.5372 -2.7399
C -0.3498 0.7985 0.0836
O -2.7610 4.5709 1.2870
C 0.5040 -1.2108 -0.0754
C -0.9501 0.0295 1.0876
N -1.9289 4.0895 0.5316
C -2.2067 1.9608 1.7339
H 1.6602 -3.2237 -2.5954
C 1.0248 -2.4516 -2.1637
O 0.5360 0.0482 -0.6263
H 1.2469 -3.1441 -0.1428
H -0.5751 -2.1540 1.5491
H -0.0135 -2.7656 -2.2581
H 3.0429 -0.8659 -1.1021
H 3.5117 -2.5648 -1.0057
C -0.3711 -1.2790 0.9574
C 2.8672 -1.8013 -0.5724
O -1.3703 4.7025 -0.3674
H 3.1487 -1.6626 0.4703
C -1.5763 2.6784 0.7141
H -0.1680 2.7164 -0.9175
C -0.6323 2.1305 -0.1413
H -2.9288 2.4665 2.3541
H -2.3771 0.0621 2.7127
SMILES: CC(C)c1cc2ccc([N+](=O)[O-])cc2o1

24
C11H11BrO
H 1.0039 -2.0216 -2.0033
H 1.4570 -1.1923 2.5120
C 0.7346 -0.4364 2.8220
H 1.7824 -1.1698 0.1651
H -0.2315 -0.9245 2.9420
H -1.3354 -1.6629 -4.0208
H 2.3424 1.7846 2.6082
C -1.0372 0.7014 -0.0627
H -1.6125 1.4527 0.4600
C 0.8628 -0.7839 -0.2542
H -0.0601 1.4314 2.1589
C -1.5312 -0.9902 -3.2059
C -2.5911 -0.1599 -3.0972
H 2.7707 0.6776 1.3054
C -0.7572 -0.7657 -2.0108
O -2.5861 0.5816 -1.9542
Br -4.0250 0.1270 -4.2315
C 0.4322 -1.2703 -1.4771
H 1.9636 2.1994 0.9312
C -1.4508 0.2027 -1.2864
C 2.0135 1.3826 1.6499
C 0.1462 0.1945 0.4628
C 0.6583 0.6925 1.7955
H 1.0504 -0.0506 3.7913
SMILES: CC(C)c1ccc2cc(Br)oc2c1

28
C12H14O2
H -0.4570 -2.9733 0.7045
C 0.8957 0.4922 -0.5098
O 4.4087 2.6648 -0.9641
C 0.0807 1.6208 -0.4307
H -1.8825 -3.2525 2.7039
C -2.4819 -2.7280 0.0732
H 3.1559 3.7898 -2.0797
C -1.6186 0.2190 0.4986
H 0.6037 3.7425 -1.0396
C 0.8762 2.7058 -0.9467
H -2.7854 -3.7280 0.3836
H 3.5537 2.2256 -2.8014
H -2.3990 -1.5705 2.5939
H -2.6162 0.1000 0.9002
C -0.7802 -0.9098 0.4120
H -2.2619 -2.7490 -0.9933
C 0.5045 -0.7730 -0.1019
H 4.5174 1.7454 -0.7108
H -3.3287 -2.0586 0.2284
C 2.0675 2.1696 -1.2940
H -0.7149 -1.9473 2.9537
O 2.1107 0.8169 -1.0412
H 1.1727 -1.6196 -0.1806
C -1.5820 -2.2583 2.3726
C -1.2692 -2.2629 0.8772
H -1.8745 2.3249 0.1688
C 3.3140 2.7365 -1.8646
C -1.2093 1.4767 0.0879
SMILES: CC(C)c1ccc2cc(CO)oc2c1

30
C12H14O3S
C -1.0432 -1.4711 0.9832
C -0.1671 -0.5925 -2.6089
O 0.5816 1.2765 -1.5575
H -0.3862 -1.2728 -3.4127
H -2.1310 0.1698 4.5985
H 3.1096 0.5010 -3.9162
C -0.5479 -0.2816 1.5601
C 0.0176 0.6943 0.7501
H 3.1040 2.0389 -4.8322
H -2.5752 -0.9931 3.3515
H -0.2523 -2.1167 3.6533
C 0.1628 -1.1218 3.8179
C 0.0639 0.4377 -0.6120
C -2.0865 -0.0345 3.5287
H -0.1906 0.9096 3.2622
C -0.9891 -1.7104 -0.3770
H -1.4811 -2.2209 1.6284
C -0.4192 -0.7317 -1.2001
H -2.6547 0.7339 3.0066
H 2.9156 2.0683 -3.0561
H 1.2041 -1.1351 3.4986
C 2.7119 1.5102 -3.9659
H -1.3755 -2.6297 -0.7933
C 0.4209 0.6186 -2.7455
S 0.9663 1.4288 -4.1966
O 0.4608 2.7646 -4.1972
O 0.6805 0.5292 -5.2712
H 0.1321 -0.9199 4.8884
H 0.4027 1.6170 1.1607
C -0.6349 -0.0665 3.0539
SMILES: CC(C)c1ccc2cc(S(C)(=O)=O)oc2c1

26
C11H11NO3
C -0.7979 3.1107 -0.9051
C 0.8603 -1.6481 -0.4308
O 3.3347 -3.2026 2.9033
C -1.2701 2.0611 0.0997
H 0.2771 3.2702 -0.8336
C 2.1600 -2.6638 1.0289
H 1.9090 -3.6156 -0.8986
C -0.5948 0.0433 -1.2771
C 0.2599 0.2726 0.9790
H -0.0025 -1.6761 -2.4167
C -0.5150 0.7622 -0.0635
C -2.7786 1.8466 -0.0113
H -1.0545 2.4334 1.1039
H -1.2028 0.4413 -2.0783
H -1.0257 2.8014 -1.9255
H 0.3437 0.7971 1.9201
C 0.9263 -0.9232 0.7607
N 3.0379 -3.5260 1.7649
H -3.1264 1.1057 0.7072
O 3.4196 -4.5299 1.1754
H -3.0487 1.5010 -1.0097
O 1.7326 -1.5524 1.6677
H -1.3002 4.0608 -0.7246
C 1.6888 -2.8032 -0.2309
H -3.3089 2.7809 0.1725
C 0.0761 -1.1472 -1.4777
SMILES: CC(C)c1ccc2cc([N+](=O)[O-])oc2c1

24
C11H12O
C 3.5348 1.1251 0.1948
H 3.9233 3.2889 -0.1251
C 1.3261 1.4718 -0.1056
C -0.0383 1.2531 -0.2178
C 1.7895 -0.8425 0.3308
C -0.4931 -0.0492 -0.0493
O 1.9497 2.6772 -0.2385
H -1.8108 -2.2896 -1.1178
H -2.4742 0.5935 -0.3717
H -2.0720 -1.8503 1.4098
H 0.0636 -2.0891 0.3520
C -2.5278 -0.8914 1.1607
C 0.4298 -1.0794 0.2223
C -1.9707 -0.3520 -0.1553
C -2.2667 -1.3162 -1.3024
H 2.4737 -1.6524 0.5419
C 3.2829 2.4293 -0.0506
H 4.5016 0.6893 0.3729
C 2.2536 0.4662 0.1637
H -0.7200 2.0653 -0.4291
H -2.3317 -0.2031 1.9817
H -3.6048 -1.0428 1.0858
H -1.8769 -0.9364 -2.2458
H -3.3416 -1.4654 -1.4072
SMILES: CC(C)c1ccc2ccoc2c1